A distorted molecule, calculated positions (nm), displacements from the relaxed shape (nm), forces (kJ/mol/nm, ±9) and work on the way back, half of force times distance (kJ/mol). Atoms in the order of the SMILES, hydrogens last

C=C[C@@H](F)S/C=C/c1ccc(Cl)cc1

atom  x (nm)   y (nm)   z (nm)   dx (nm)  dy (nm)  dz (nm)  Fx (kJ/mol/nm)  Fy (kJ/mol/nm)  Fz (kJ/mol/nm)  work (kJ/mol)
C1    0.3006   0.1378   0.4168   0.0000   0.0000   0.0000   -14             -15             -30             0.0
C2    0.3036   0.0739   0.3002   0.0000   0.0000   0.0000   -1              7               10              0.0
C3    0.1850   0.0608   0.2105   0.0000   0.0000   0.0000   4               20              21              0.0
F4    0.0705   0.1052   0.2744   0.0000   0.0000   0.0000   -3              -1              1               0.0
S5    0.2161   0.1549   0.0605   0.0000   0.0000   0.0000   10              -12             -1              0.0
C6    0.0971   0.0887   -0.0491  0.0000   0.0000   0.0000   10              7               1               0.0
C7    -0.0133  0.0195   -0.0176  0.0000   0.0000   0.0000   -77             20              112             0.0
C8    -0.1063  -0.0358  -0.1165  0.0000   0.0000   0.0000   1159            5               -1118           0.0
C9    -0.0611  -0.0603  -0.2515  0.0081   0.0013   -0.0026  -6346           -1077           1863            28.8
C10   -0.1609  -0.1104  -0.3408  0.0000   0.0000   0.0000   1533            486             368             0.0
C11   -0.2914  -0.1354  -0.3001  0.0000   0.0000   0.0000   247             116             156             0.0
Cl12  -0.4061  -0.1966  -0.4143  0.0000   0.0000   0.0000   28              4               -1              0.0
C13   -0.3306  -0.1129  -0.1688  0.0000   0.0000   0.0000   -7              -13             -22             0.0
C14   -0.2377  -0.0639  -0.0780  0.0000   0.0000   0.0000   134             -51             -308            0.0
H15   0.2098   0.1833   0.4532   0.0000   0.0000   0.0000   8               -2              1               0.0
H16   0.3894   0.1448   0.4778   0.0000   0.0000   0.0000   8               1               13              0.0
H17   0.3945   0.0282   0.2631   0.0000   0.0000   0.0000   -4              5               2               0.0
H18   0.1672   -0.0428  0.1814   0.0000   0.0000   0.0000   -2              -10             -7              0.0
H19   0.1210   0.1115   -0.1523  0.0000   0.0000   0.0000   -3              6               13              0.0
H20   -0.0404  0.0059   0.0863   0.0000   0.0000   0.0000   9               13              43              0.0
H21   0.0330   -0.0453  -0.2805  0.0000   0.0000   0.0000   3401            524             -1060           0.0
H22   -0.1317  -0.1305  -0.4428  0.0000   0.0000   0.0000   -123            -53             -86             0.0
H23   -0.4322  -0.1336  -0.1387  0.0000   0.0000   0.0000   -10             -1              9               0.0
H24   -0.2680  -0.0458  0.0242   0.0000   0.0000   0.0000   41              20              20              0.0

Sum of the work: 28.8 kJ/mol. Energy above the relaxed shape: 27.7 kJ/mol